**Enthalpies of homolysis, computed (isolated molecules, 298.15 K, some bonds left out, ±0.5 kcal/mol)**

O=C(CO)CO[N+](=O)[O-]

bond: radicals formed, enthalpy of homolysis (kcal/mol)
C-C: O=[C]CO[N+](=O)[O-] + [CH2]O, 82.5
C-O: [CH2]C(=O)CO[N+](=O)[O-] + hydroxyl radical ([OH]), 88.3
C-C: O=[C]CO + [CH2]O[N+](=O)[O-], 82.6
C-O: [CH2]C(=O)CO + [O][N+](=O)[O-], 72.8
C-H: O=C([CH]O)CO[N+](=O)[O-] + hydrogen atom ([H]), 79.8
O-H: [O]CC(=O)CO[N+](=O)[O-] + hydrogen atom ([H]), 107.1
N-O: [O]CC(=O)CO + O=[N+][O-], 39.5

c1csc(C2CN2)c1

C-C: [c]1cccs1 + [CH]1CN1, 114.3
C-H: [c]1csc(C2CN2)c1 + hydrogen atom ([H]), 115.2
C-H: [c]1ccc(C2CN2)s1 + hydrogen atom ([H]), 117.6
C-H: c1csc([C]2CN2)c1 + hydrogen atom ([H]), 94.6
C-H: [CH]1NC1c1cccs1 + hydrogen atom ([H]), 105.0
N-H: c1csc(C2C[N]2)c1 + hydrogen atom ([H]), 95.0
C-H: [c]1ccsc1C1CN1 + hydrogen atom ([H]), 115.5